## Bonds broken and formed (computed, gas phase, 298.15 K, bond dissociation enthalpies in kJ/mol, ±2 kJ/mol)

C=C(C)C1=CC1C1CCC1 + S -> C=C(C)S + C1=CC1C1CCC1; broken C-C in C=C(C)C1=CC1C1CCC1 472.4, S-H in S 380.5; formed C-S in C=C(C)S 353.2, C-H in C1=CC1C1CCC1 449.4; ΔH 852.9 - 802.6 = 50.3 kJ/mol